Calculated enthalpies of isomers (isolated molecules, 298.15 K):

C13H17NO (±0.2 kcal/mol)

{"isomer": "Cc1ccc(CN(C)/C=C/[C@@H]2CO2)cc1", "delta_h_relative_to_the_lowest_isomer_listed_kcal_per_mol": 0.0}
{"isomer": "Cc1ccc(CN(C)/C=C\\[C@@H]2CO2)cc1", "delta_h_relative_to_the_lowest_isomer_listed_kcal_per_mol": 4.1}

C10H17NO3S (±0.2 kcal/mol)

{"isomer": "C=C[C@@H]1CCC[C@H](S(C)(=O)=O)[C@@H]1C(N)=O", "delta_h_relative_to_the_lowest_isomer_listed_kcal_per_mol": 1.6}
{"isomer": "C=C[C@@H]1CCC[C@@H](S(C)(=O)=O)[C@@H]1C(N)=O", "delta_h_relative_to_the_lowest_isomer_listed_kcal_per_mol": 2.7}
{"isomer": "C=C[C@@H]1CCC[C@@H](S(C)(=O)=O)[C@H]1C(N)=O", "delta_h_relative_to_the_lowest_isomer_listed_kcal_per_mol": 2.6}
{"isomer": "C=C[C@@H]1CCC[C@H](S(C)(=O)=O)[C@H]1C(N)=O", "delta_h_relative_to_the_lowest_isomer_listed_kcal_per_mol": 0.0}

C17H26ClN3OS (±0.3 kcal/mol)

{"isomer": "CC(C)(C)[C@@H]1CCC[C@@H](CO[C@@H]2Cc3nc(Cl)ncc32)[C@]1(N)S", "delta_h_relative_to_the_lowest_isomer_listed_kcal_per_mol": 0.8}
{"isomer": "CC(C)(C)[C@@H]1CCC[C@@H](CO[C@H]2Cc3nc(Cl)ncc32)[C@@]1(N)S", "delta_h_relative_to_the_lowest_isomer_listed_kcal_per_mol": 0.7}
{"isomer": "CC(C)(C)[C@@H]1CCC[C@@H](CO[C@H]2Cc3nc(Cl)ncc32)[C@]1(N)S", "delta_h_relative_to_the_lowest_isomer_listed_kcal_per_mol": 1.3}
{"isomer": "CC(C)(C)[C@@H]1CCC[C@@H](CO[C@@H]2Cc3nc(Cl)ncc32)[C@@]1(N)S", "delta_h_relative_to_the_lowest_isomer_listed_kcal_per_mol": 0.0}

C4H8O3S (±0.18 kcal/mol)

{"isomer": "C/C(=C/O)S(C)(=O)=O", "delta_h_relative_to_the_lowest_isomer_listed_kcal_per_mol": 0.0}
{"isomer": "C/C(=C\\O)S(C)(=O)=O", "delta_h_relative_to_the_lowest_isomer_listed_kcal_per_mol": 3.8}

C11H13NO (±0.2 kcal/mol)

{"isomer": "C=CCO/C=C\\c1ccc(N)cc1", "delta_h_relative_to_the_lowest_isomer_listed_kcal_per_mol": 0.0}
{"isomer": "C=CCO/C=C/c1ccc(N)cc1", "delta_h_relative_to_the_lowest_isomer_listed_kcal_per_mol": 0.0}

C9H10ClN (±0.5 kcal/mol)

{"isomer": "C=CCc1cccnc1CCl", "delta_h_relative_to_the_lowest_isomer_listed_kcal_per_mol": 0.5}
{"isomer": "Clc1ncccc1C1CCC1", "delta_h_relative_to_the_lowest_isomer_listed_kcal_per_mol": 4.4}
{"isomer": "C=CCNc1cccc(Cl)c1", "delta_h_relative_to_the_lowest_isomer_listed_kcal_per_mol": 2.7}
{"isomer": "Nc1cc(Cl)cc(C2CC2)c1", "delta_h_relative_to_the_lowest_isomer_listed_kcal_per_mol": 0.0}
{"isomer": "Clc1cccnc1C1CCC1", "delta_h_relative_to_the_lowest_isomer_listed_kcal_per_mol": 5.0}

C4H2F4N4O2 (±0.2 kcal/mol)

{"isomer": "O/N=C(/Nc1nc(F)no1)C(F)(F)F", "delta_h_relative_to_the_lowest_isomer_listed_kcal_per_mol": 4.0}
{"isomer": "O/N=C(\\Nc1nc(F)no1)C(F)(F)F", "delta_h_relative_to_the_lowest_isomer_listed_kcal_per_mol": 0.0}

C8H13N (±0.19 kcal/mol)

{"isomer": "C=CC[C@@H]1C[N@@]1CC=C", "delta_h_relative_to_the_lowest_isomer_listed_kcal_per_mol": 0.0}
{"isomer": "C=CC[C@@H]1C[N@]1CC=C", "delta_h_relative_to_the_lowest_isomer_listed_kcal_per_mol": 3.1}